# Conformers of O/N=C\[C@]1(S)CCN[C@]1(F)CCCC1CCCC1 (calculated, isolated molecules, atoms numbered as in the SMILES, hydrogens last, from a machine-learned potential, ±0.004 eV)

conformer,shape,energy above the lowest (eV)
1,H19-O1-N2-C3 -179°; N2-C3-C4-S5 68°; C3-C4-S5-H21 -44°; N8-C9-C11-C12 84°; C9-C11-C12-C13 -61°,0.000
2,H19-O1-N2-C3 179°; N2-C3-C4-S5 -51°; C3-C4-S5-H21 44°; N8-C9-C11-C12 60°; C9-C11-C12-C13 178°,0.024
3,H19-O1-N2-C3 -177°; N2-C3-C4-S5 158°; C3-C4-S5-H21 173°; N8-C9-C11-C12 62°; C9-C11-C12-C13 -179°,0.033
4,H19-O1-N2-C3 178°; N2-C3-C4-S5 -66°; C3-C4-S5-H21 70°; N8-C9-C11-C12 -59°; C9-C11-C12-C13 177°,0.066
5,H19-O1-N2-C3 179°; N2-C3-C4-S5 -69°; C3-C4-S5-H21 69°; N8-C9-C11-C12 60°; C9-C11-C12-C13 180°,0.088